Relaxed molecules: calculated positions (Å); atoms in the order of the SMILES, hydrogens last

CC#CCN(C)/C=C\CN

atom x y z
C1 0.732 2.665 1.802
C2 0.931 1.334 1.235
C3 1.107 0.235 0.767
C4 1.262 -1.118 0.208
N5 0.045 -1.905 0.209
C6 -0.350 -2.329 1.542
C7 -1.020 -1.536 -0.611
C8 -1.157 -0.641 -1.603
C9 -0.253 0.414 -2.163
N10 -0.907 1.719 -2.014
H11 0.191 3.306 1.109
H12 1.689 3.134 2.023
H13 0.161 2.607 2.727
H14 2.001 -1.663 0.798
H15 1.645 -1.064 -0.808
H16 0.476 -2.863 2.009
H17 -1.198 -3.005 1.468
H18 -0.629 -1.486 2.184
H19 -1.890 -2.150 -0.406
H20 -2.132 -0.656 -2.075
H21 -0.129 0.237 -3.234
H22 0.741 0.394 -1.720
H23 -0.330 2.444 -2.421
H24 -0.985 1.926 -1.026

N#C[C@H]1O[C@@H]1C(N)=O

atom x y z
N1 -2.465 0.757 -2.608
C2 -1.574 0.660 -1.878
C3 -0.445 0.524 -0.981
O4 -0.543 1.225 0.254
C5 -0.606 -0.199 0.290
C6 0.573 -0.928 0.874
N7 1.630 -0.135 1.164
O8 0.540 -2.132 1.011
H9 0.528 0.548 -1.453
H10 -1.572 -0.625 0.526
H11 2.422 -0.554 1.616
H12 1.510 0.861 1.184

CC(=O)[C@H](O)[N+](=O)[O-]

atom x y z
C1 0.903 0.819 1.240
C2 0.316 0.773 -0.131
O3 0.057 1.745 -0.801
C4 0.013 -0.602 -0.765
O5 -0.259 -0.491 -2.085
N6 -1.202 -1.141 0.012
O7 -0.946 -1.758 1.035
O8 -2.303 -0.877 -0.419
H9 1.886 0.347 1.221
H10 0.990 1.849 1.567
H11 0.290 0.243 1.932
H12 0.790 -1.335 -0.569
H13 -0.535 0.425 -2.238

CS(=O)(=O)CC(=C=O)c1ccc(C(F)(F)F)cc1

atom x y z
C1 1.112 1.821 -1.889
S2 1.798 2.835 -0.616
O3 0.902 3.933 -0.390
O4 3.179 3.074 -0.916
C5 1.744 1.811 0.855
C6 0.362 1.344 1.194
C7 -0.429 2.199 1.834
O8 -1.118 2.924 2.412
C9 -0.196 0.045 0.776
C10 -1.580 -0.166 0.746
C11 -2.108 -1.392 0.374
C12 -1.260 -2.431 0.010
C13 -1.813 -3.747 -0.444
F14 -1.075 -4.772 -0.003
F15 -1.837 -3.839 -1.782
F16 -3.065 -3.939 -0.018
C17 0.116 -2.236 0.023
C18 0.643 -1.011 0.406
H19 0.091 1.558 -1.631
H20 1.732 0.938 -2.018
H21 1.133 2.434 -2.788
H22 2.437 0.985 0.708
H23 2.170 2.468 1.612
H24 -2.255 0.637 1.010
H25 -3.179 -1.536 0.361
H26 0.779 -3.044 -0.252
H27 1.717 -0.895 0.428